## Calculated reaction enthalpies from bond strengths (gas phase, 298.15 K, bond dissociation enthalpies in kcal/mol, machine-learned potential, ±0.5 kcal/mol)

CCc1cc2cccc(Br)c2[nH]1 + hydrogen sulfide (S) → CCc1cc2cccc(S)c2[nH]1 + hydrogen bromide (Br): ΔH -2.0 kcal/mol
  broken: C-Br in CCc1cc2cccc(Br)c2[nH]1 84.5, S-H in hydrogen sulfide (S) 90.9
  formed: C-S in CCc1cc2cccc(S)c2[nH]1 90.2, Br-H in hydrogen bromide (Br) 87.2

C#CCC(C)Br + water (O) → C#CCC(C)(O)Br + hydrogen ([H][H]): ΔH 14.1 kcal/mol
  broken: C-H in C#CCC(C)Br 98.3, O-H in water (O) 118.6
  formed: C-O in C#CCC(C)(O)Br 98.7, H-H in hydrogen ([H][H]) 104.1

O=C(O)c1cccc2cc[nH]c12 + hydrogen peroxide (OO) → O=C(O)O + Oc1cccc2cc[nH]c12: ΔH -60.6 kcal/mol
  broken: C-C in O=C(O)c1cccc2cc[nH]c12 112.5, O-O in hydrogen peroxide (OO) 50.1
  formed: C-O in O=C(O)O 111.2, C-O in Oc1cccc2cc[nH]c12 112.0

CC(Cl)C1CCC1 + chlorine (ClCl) → chloromethane (CCl) + ClC(Cl)C1CCC1: ΔH -17.3 kcal/mol
  broken: C-C in CC(Cl)C1CCC1 88.1, Cl-Cl in chlorine (ClCl) 57.8
  formed: C-Cl in chloromethane (CCl) 83.6, C-Cl in ClC(Cl)C1CCC1 79.6